Isomers (calculated, gas phase, 298.15 K, ±0.9 kJ/mol)

C12H10N2O2:

isomer                               enthalpy above the lowest of these (kJ/mol)
N#CC/C=C/C=C/c1ccc([N+](=O)[O-])cc1  0.0
N#CC/C=C\C=C\c1ccc([N+](=O)[O-])cc1  10.1
N#CC/C=C/C=C\c1ccc([N+](=O)[O-])cc1  10.3
N#CC/C=C\C=C/c1ccc([N+](=O)[O-])cc1  20.6

C4H9O4P:

isomer             enthalpy above the lowest of these (kJ/mol)
COC/C=C\P(=O)(O)O  0.0
COC/C=C/P(=O)(O)O  0.1

C7H13NO:

isomer                        enthalpy above the lowest of these (kJ/mol)
NC[C@@H]1CC[C@H]1[C@@H]1CO1   0.0
NC[C@@H]1CC[C@H]1[C@H]1CO1    0.6
NC[C@@H]1CC[C@@H]1[C@H]1CO1   4.2
NC[C@@H]1CC[C@@H]1[C@@H]1CO1  5.2

C13H26OSi:

isomer                               enthalpy above the lowest of these (kJ/mol)
C[Si](C)(C)[C@@]12CCCCCC[C@@H]1OCC2  0.0
C[Si](C)(C)[C@@]12CCCCCC[C@H]1OCC2   7.4

C6H8F3NO:

isomer                          enthalpy above the lowest of these (kJ/mol)
C=C(C)[C@@H]1N[C@H]1OC(F)(F)F   0.0
C=C(C)[C@@H]1N[C@@H]1OC(F)(F)F  4.5

C7H9F3O2:

isomer                    enthalpy above the lowest of these (kJ/mol)
CC(=O)C/C=C(/C)OC(F)(F)F  0.0
CC(=O)C/C=C(\C)OC(F)(F)F  7.5